Conformers of N#C[C@](O)(F)CCCO, calculated (gas phase, atoms numbered as in the SMILES, hydrogens last, from a machine-learned potential, ±0.004 eV)

| conformer | shape | ΔE (eV) |
| --- | --- | --- |
| 1 | C2-C3-O4-H10 163°; C2-C3-C6-C7 171°; C3-C6-C7-C8 85°; C6-C7-C8-O9 -71°; C7-C8-O9-H17 174°; hydrogen bond O4-H···O9 1.72 Å | 0.000 |
| 2 | C2-C3-O4-H10 62°; C2-C3-C6-C7 -49°; C3-C6-C7-C8 -64°; C6-C7-C8-O9 68°; C7-C8-O9-H17 62°; hydrogen bond O4-H···O9 1.77 Å | 0.046 |
| 3 | C2-C3-O4-H10 -175°; C2-C3-C6-C7 -165°; C3-C6-C7-C8 -51°; C6-C7-C8-O9 82°; C7-C8-O9-H17 -154°; hydrogen bond O4-H···O9 1.80 Å | 0.048 |
| 4 | C2-C3-O4-H10 57°; C2-C3-C6-C7 -81°; C3-C6-C7-C8 54°; C6-C7-C8-O9 -77°; C7-C8-O9-H17 151°; hydrogen bond O4-H···O9 1.88 Å | 0.086 |
| 5 | C2-C3-O4-H10 -51°; C2-C3-C6-C7 -61°; C3-C6-C7-C8 -178°; C6-C7-C8-O9 -61°; C7-C8-O9-H17 -179° | 0.095 |